**Geometry, computed (isolated molecules, Å, at the energy minimum)**

26
C7H13BO4S
C -2.0248 0.6607 1.6960
H -2.4767 1.5700 2.0887
H -2.6224 0.3323 0.8478
O 1.5514 1.5425 -1.0079
H 1.8550 2.4418 -1.1845
C -0.5813 0.9127 1.2817
C 1.6569 -0.1875 0.6385
H 0.0482 -1.0777 1.6765
H 0.9508 -0.5482 -2.6052
C 2.0680 1.1931 0.1845
H -0.5601 1.6425 0.4711
O -1.8922 0.4912 -1.7361
H -0.0304 1.3488 2.1188
S 2.1804 -1.4793 -0.5439
H 0.4379 -3.0032 0.1292
O 0.0691 -0.2111 -2.7971
B -0.7234 -0.2117 -1.6910
C -0.4506 -1.0838 -0.3871
H -2.0789 -0.1020 2.4741
H 2.1776 -0.3377 1.5806
H -1.9761 0.9687 -2.5651
C 0.1295 -0.3659 0.8479
H -1.4204 -1.5020 -0.0997
C 0.5248 -2.2306 -0.6336
O 2.7679 1.9292 0.8296
H 0.4198 -2.6928 -1.6139
SMILES: CC[C@H]1[C@@H](B(O)O)CS[C@H]1C(=O)O

44
C18H21NO4
O 2.4275 -2.2449 0.3114
C 1.4750 -2.4156 -0.6198
H -0.6226 -1.0926 1.2684
C -0.5111 -0.2742 -1.6149
C 3.2836 -2.3026 -2.2925
H -0.7475 4.1367 1.1987
C -1.5727 1.9560 2.6870
O 0.2731 3.3972 3.2577
C -0.6772 1.4895 0.3812
C -2.2778 3.1831 2.1059
H -0.8948 -2.8060 -1.7091
C -0.5572 0.5219 -0.7072
H -2.1970 1.5213 3.4758
H 2.0372 -2.5324 1.1469
C -0.3971 -1.2503 -2.7118
H -2.3724 -1.2325 3.1003
C -1.3157 -1.0469 3.2975
H -3.2964 2.8949 1.8327
H -1.2485 -0.4374 4.1989
C 1.9409 -2.0776 -1.9875
C -0.6536 -0.3840 2.0966
H -0.8486 -2.0060 3.5165
C 1.0635 -1.5912 -2.9721
H -2.3802 0.5711 1.2820
H -0.7766 -0.7790 -3.6184
N -1.6371 3.7388 0.9258
O -1.2053 -2.3920 -2.5259
H -2.4225 2.4144 -0.4645
H 0.2020 1.5239 3.9566
C 3.7657 -2.0773 -3.5750
H -0.9158 3.1838 -0.9444
H -2.3472 3.9646 2.8611
H 0.3303 1.8041 0.6799
C -1.3762 0.8704 1.6051
O 0.3793 -2.8403 -0.3265
C -0.2668 2.3176 3.3478
H 0.9056 -0.9797 -5.0104
C -1.4423 2.7370 -0.1023
H 0.3884 -0.1405 2.3287
H 3.9440 -2.6637 -1.5186
H 4.8053 -2.2635 -3.8014
H 3.2656 -1.4250 -5.5573
C 2.9035 -1.6084 -4.5556
C 1.5696 -1.3628 -4.2472
SMILES: CC[C@@H]1[C@@H](C#C[C@H](O)c2ccccc2C(=O)O)CNC[C@@H]1C=O

44
C18H21NO4
C 0.4224 -0.2783 -2.7977
H -2.4157 1.5809 2.2194
C -2.0793 2.8621 -0.1461
H 2.4330 -0.7046 1.3603
C 0.5346 -2.6959 -3.4129
C 1.7166 -2.0455 -1.4295
H 0.6217 -4.7736 -3.9335
H 2.0178 -5.3815 -1.9754
H -2.8984 3.2751 0.4493
H -0.3011 -0.1988 3.8401
C -1.2634 -0.5718 3.4952
H -0.2615 -0.3460 -3.6444
H -2.3713 -0.8113 1.6676
H 0.4188 4.0183 1.7401
H -0.0872 -2.4373 -4.2597
C 2.0921 -3.3731 -1.2300
O 2.2808 -1.4804 0.7809
C -1.4588 -0.3143 2.0072
H -0.1261 3.3306 -0.4451
H -1.2975 -1.6395 3.7061
C 0.9299 -4.0160 -3.2271
H -0.2919 2.0038 3.1470
C 0.9355 1.4142 1.5667
C 1.7108 -4.3576 -2.1316
O 2.4797 0.1205 -0.7583
H -2.3217 3.0056 -1.1974
C -1.5793 1.1633 1.6453
C -0.5030 3.4622 1.5656
H -0.6406 -0.7666 1.4417
C -0.3578 0.2640 -1.6668
H -2.0483 -0.0908 4.0814
O 1.4470 0.5938 -3.2224
C -1.9643 1.3599 0.1676
C -0.3497 2.0106 2.0568
N -0.8795 3.6116 0.1703
C -1.0574 0.7216 -0.7923
H 1.2485 1.6368 0.5366
C 0.9185 -1.6914 -2.5293
C 2.1926 -1.0236 -0.4628
H -2.9506 0.9046 0.0332
H 2.0620 0.6495 -2.4766
H 2.6898 -3.6232 -0.3660
O 1.6318 0.6928 2.2579
H -1.2799 3.9391 2.1688
SMILES: CC[C@@H]1[C@H](C#C[C@@H](O)c2ccccc2C(=O)O)CNC[C@@H]1C=O